Computed forces (±9 meV/Å), one bond to hydrogen stretched or pressed. Atoms in the order of the SMILES, hydrogens last

molecule                       bond    relaxed length (Å)  length (Å)  force on H, away from its neighbour (meV/Å)  energy above the relaxed shape (meV)
C=C(C)/C(O)=C/C(=O)COc1ccccc1  C9–H25  1.091               1.004       3675                                         147
C=C[C@H](CO)O/C=C\CO           C4–H15  1.090               1.308       -3925                                        527